Computed geometry (gas phase, Å, at the energy minimum)

26
C10H14N2
H -1.8148 1.6146 1.2307
H -1.3918 -0.1009 2.9716
C 1.5613 -0.4382 1.2163
C -0.7958 -0.7566 -2.8715
C -0.6063 1.4981 -1.3255
H -1.5121 -0.7081 -3.6725
C -1.1109 0.8027 1.0359
H 2.0081 0.7998 -0.4680
H -0.1592 -1.7044 1.4914
H -0.0299 1.0055 2.8901
C 0.5673 -0.5676 -1.1599
H 0.3790 2.2579 0.4939
H -1.6706 0.0170 0.5181
H -0.1034 -2.7444 -3.1694
C 1.1352 0.2772 -0.0611
C 0.3791 -0.9276 2.0414
H 2.1473 0.2561 1.8250
C -0.4043 0.1261 -1.8959
C -0.5677 0.2285 2.3370
H -0.0444 2.2439 -1.8925
N 0.7914 -1.7918 -1.6081
C -0.0137 1.3177 0.1012
N -0.0555 -1.8822 -2.6611
H -1.6464 1.8222 -1.2865
H 2.2202 -1.2667 0.9524
H 0.7380 -1.3790 2.9672

Structure: c1[nH]nc2c1C[C@H]1CCCC[C@@H]21

16
C6H8N2
C 0.7896 0.6011 1.1037
H -0.6990 -2.3703 0.3473
H 0.5142 1.3148 1.8779
C 0.0358 0.7608 -0.1797
H -0.3537 2.7428 -1.1786
N -1.0150 -0.3986 -1.8346
C -0.4076 1.6709 -1.1077
H -1.4967 1.2733 -2.8882
H 1.8650 0.6942 0.9383
C 0.4154 -0.8540 1.5022
C -0.3664 -0.4846 -0.6836
H 1.2043 -1.3425 2.0709
H 0.9462 -2.1073 -0.2220
C 0.0670 -1.6131 0.1958
N -1.0245 0.9333 -2.0723
H -0.4746 -0.8208 2.1307

Structure: c1[nH]nc2c1CCC2